Calculated geometry and vibrations of CC(=O)O/C=C\N(C)CCc1ccccc1, C13H17NO2 (gas phase, Å, at the energy minimum):

Vibrational wavenumbers, cm⁻¹: 38, 44, 53, 67, 71, 91, 96, 128, 170, 216, 240, 253, 268, 318, 351, 413, 415, 419, 435, 501, 534, 586, 600, 628, 662, 714, 717, 720, 764, 777, 816, 867, 906, 919, 944, 958, 966, 992, 997, 1010, 1018, 1031, 1048, 1070, 1071, 1102, 1108, 1153, 1170, 1184, 1199, 1228, 1238, 1265, 1278, 1297, 1330, 1354, 1372, 1392, 1404, 1417, 1435, 1469, 1480, 1484, 1487, 1488, 1494, 1495, 1526, 1533, 1631, 1652, 1732, 1803, 3018, 3021, 3037, 3060, 3079, 3092, 3097, 3137, 3139, 3156, 3163, 3175, 3180, 3184, 3191, 3203, 3241
Zero-point energy: 174.8 kcal/mol
Entropy at 298.15 K (vibrations below 60 cm^-1 counted as 60): 537.5 J/(mol K)
Rotational constants (GHz): 0.671, 0.496, 0.349

33
CC(=O)O/C=C\N(C)CCc1ccccc1 C13H17NO2
H 0.5593 -3.2343 -1.3526
C 2.0784 -0.3695 1.6964
H -0.7313 -0.2731 -4.1726
H 1.8809 -2.6472 0.5313
H -1.3423 0.6627 -2.8132
C -1.4092 -0.2980 -3.3232
H 0.4105 2.2468 2.6918
C -0.3178 0.4442 1.7794
C -1.2165 2.6530 1.3561
H 0.8686 -0.1718 3.4576
H -2.8526 2.7616 -0.0322
C -0.3114 1.8213 2.0050
H -2.4279 -0.4699 -3.6519
H 0.3676 -1.4755 2.3898
O 0.3147 -1.2779 -2.0801
H 0.8494 0.9478 -0.6352
H -1.2776 -1.1510 0.7094
H 2.7463 -1.1092 2.1469
C -1.2622 -0.0857 0.9009
C -1.0040 -1.3753 -2.3644
H 2.5269 0.6118 1.8514
C 0.7189 -0.4427 2.4099
C 0.8087 -2.2043 -1.1611
H 2.5273 1.3431 -0.2292
C -2.1706 0.7429 0.2493
H -1.1988 3.7178 1.5428
H -2.8957 0.3103 -0.4271
O -1.7310 -2.2051 -1.8865
C 1.8693 0.5574 -0.5983
N 2.0298 -0.5997 0.2633
H 2.1763 0.2932 -1.6065
C 1.5627 -1.8394 -0.1184
C -2.1467 2.1157 0.4710